Computed conformers (gas phase, atoms numbered as in the SMILES, hydrogens last, ±0.1 kcal/mol):

CC#C[C@@H]1C(=O)N[C@@H]1[S@](C)=O:

conformer: shape; ΔE (kcal/mol)
- 1: N7-C8-S9-C10 177°; 0.00
- 2: N7-C8-S9-C10 -54°; 4.70
- 3: N7-C8-S9-C10 -54°; 4.71

CC#C[C@@H]1C(=O)N[C@H]1[S@@](C)=O:

- 1: N7-C8-S9-C10 179°; 0.00
- 2: N7-C8-S9-C10 -62°; 0.99
- 3: N7-C8-S9-C10 -65°; 1.00
- 4: N7-C8-S9-C10 46°; 2.91